Deprotonation enthalpies of CNS(=O)(=O)CNC(C)=O, computed (isolated molecules, 298.15 K, ±0.02 eV)

ion formed: atom | deprotonation enthalpy (eV)
CNS(=O)(=O)C[N-]C(C)=O: N | 14.773
C[N-]S(=O)(=O)CNC(C)=O: N | 14.818
[CH2-]C(=O)NCS(=O)(=O)NC: C | 15.541
CNS(=O)(=O)[CH-]NC(C)=O: C | 15.565